# Conformers, calculated (isolated molecules, atoms numbered as in the SMILES, hydrogens last, ±0.4 kJ/mol)

## COC(=O)OC(=O)[C@@H]1S[C@H](O)CC[C@H]1C(=O)OC(C)=O

conformer: shape | energy above the lowest (kJ/mol)
1: C1-O2-C3-O4 -1°; O2-C3-O5-C6 145°; C3-O5-C6-O7 -22°; O5-C6-C8-S9 -74°; S9-C10-O11-H26 64°; C6 on C8 equatorial; O11 on C10 equatorial; C15 on C14 equatorial | 0.00
2: C1-O2-C3-O4 5°; O2-C3-O5-C6 72°; C3-O5-C6-O7 6°; O5-C6-C8-S9 65°; S9-C10-O11-H26 -70°; C6 on C8 equatorial; O11 on C10 equatorial; C15 on C14 equatorial | 1.04
3: C1-O2-C3-O4 -5°; O2-C3-O5-C6 -77°; C3-O5-C6-O7 -4°; O5-C6-C8-S9 -75°; S9-C10-O11-H26 64°; C6 on C8 equatorial; O11 on C10 equatorial; C15 on C14 equatorial | 3.41
4: C1-O2-C3-O4 -6°; O2-C3-O5-C6 155°; C3-O5-C6-O7 -28°; O5-C6-C8-S9 118°; S9-C10-O11-H26 63°; C6 on C8 equatorial; O11 on C10 equatorial; C15 on C14 equatorial | 5.48

## O=C(O)[C@@H](Cl)Cc1ccco1

1: O1-C2-O3-H12 2°; O1-C2-C4-Cl5 -91°; C2-C4-C6-C7 68°; C4-C6-C7-C8 -105° | 0.00
2: O1-C2-O3-H12 -1°; O1-C2-C4-Cl5 110°; C2-C4-C6-C7 60°; C4-C6-C7-C8 -110° | 2.49
3: O1-C2-O3-H12 2°; O1-C2-C4-Cl5 -102°; C2-C4-C6-C7 178°; C4-C6-C7-C8 120° | 2.55
4: O1-C2-O3-H12 0°; O1-C2-C4-Cl5 112°; C2-C4-C6-C7 65°; C4-C6-C7-C8 107° | 4.92

## c1ccc(S[C@@H]2CC[C@H]3NCCC[C@@H]32)cc1

1: C3-C4-S5-C6 -127°; C4-S5-C6-C7 -167°; C8 on C9 equatorial; C6 on C14 equatorial | 0.00
2: C3-C4-S5-C6 4°; C4-S5-C6-C7 -161°; C8 on C9 equatorial; C6 on C14 equatorial | 1.45
3: C3-C4-S5-C6 -129°; C4-S5-C6-C7 -166°; C8 on C9 equatorial; C6 on C14 equatorial | 3.77
4: C3-C4-S5-C6 116°; C4-S5-C6-C7 -60°; C8 on C9 equatorial; C6 on C14 equatorial | 5.10
5: C3-C4-S5-C6 105°; C4-S5-C6-C7 58°; C8 on C9 equatorial; C6 on C14 equatorial | 7.89

## CC(=O)NC/C=C/C(=O)CNC(C)=O

1: C1-C2-N4-C5 -179°; C2-N4-C5-C6 -91°; N4-C5-C6-C7 6°; C6-C7-C8-O9 3°; C7-C8-C10-N11 180° | 0.00
2: C1-C2-N4-C5 179°; C2-N4-C5-C6 -95°; N4-C5-C6-C7 4°; C6-C7-C8-O9 178°; C7-C8-C10-N11 178° | 0.31
3: C1-C2-N4-C5 179°; C2-N4-C5-C6 -84°; N4-C5-C6-C7 -126°; C6-C7-C8-O9 179°; C7-C8-C10-N11 180° | 2.51
4: C1-C2-N4-C5 -177°; C2-N4-C5-C6 99°; N4-C5-C6-C7 126°; C6-C7-C8-O9 2°; C7-C8-C10-N11 -179° | 2.68
5: C1-C2-N4-C5 179°; C2-N4-C5-C6 -110°; N4-C5-C6-C7 -126°; C6-C7-C8-O9 -2°; C7-C8-C10-N11 179° | 2.78